**Computed bond lengths and angles of CO[C@](N)(Sc1ccncn1)c1ccc(CO)nc1 (isolated molecules, atoms numbered as in the SMILES, hydrogens last)**

bond: length (Å)
- C1-O2: 1.427
- O2-C3: 1.406
- C3-N4: 1.425
- C3-S5: 1.875
- S5-C6: 1.751
- C6:C7: 1.400
- C7:C8: 1.379
- C8:N9: 1.342
- N9:C10: 1.325
- C10:N11: 1.338
- C3-C12: 1.514
- C12:C13: 1.397
- C13:C14: 1.380
- C14:C15: 1.396
- C15-C16: 1.510
- C16-O17: 1.401
- C15:N18: 1.328
- N18:C19: 1.340
- N11:C6: 1.334
- C19:C12: 1.386

angle: value (degrees)
- C1-O2-C3: 114.3
- O2-C3-N4: 110.3
- O2-C3-S5: 97.7
- O2-C3-C12: 111.9
- N4-C3-S5: 114.3
- N4-C3-C12: 112.2
- S5-C3-C12: 109.6
- C3-S5-C6: 102.5
- S5-C6-C7: 117.7
- S5-C6-N11: 121.1
- C7-C6-N11: 121.2
- C6-C7-C8: 116.9
- C7-C8-N9: 122.8
- C8-N9-C10: 115.2